Enthalpies of isomers, calculated (isolated molecules, 298.15 K)

**C13H10N2 (±3 kJ/mol)**

isomer: relative enthalpy (kJ/mol)
C#Cc1ccc(Cc2ccccc2)nn1: 248.2
C#Cc1ncc(Cc2ccccc2)cn1: 171.0
C#Cc1nccc(Cc2ccccc2)n1: 158.0
N#C/C=C\[C@@H]1C[C@@H]1c1ccc(C#N)cc1: 143.0
N#Cc1cncc(Cc2ccccc2)c1: 12.6
N#Cc1cnccc1Cc1ccccc1: 6.3
N#CCc1cccc(-c2ccncc2)c1: 4.6
N#Cc1cccnc1Cc1ccccc1: 0.0

**C6H9NO4 (±2 kJ/mol)**

C=C(CO/C=C/CO)[N+](=O)[O-]: 141.0
COC(=O)C/C=C/C[N+](=O)[O-]: 0.0

**C7H7NO2 (±0.8 kJ/mol)**

C=C[C@@H](C=O)O/C=C\C#N: 1.2
C=C[C@@H](C=O)O/C=C/C#N: 0.0

**C10H12N4O4 (±1.2 kJ/mol)**

C[C@@H](c1cc(CO)c(C#N)c([N+](=O)[O-])n1)[C@@H](N)O: 2.4
C[C@@H](c1cc(CO)c(C#N)c([N+](=O)[O-])n1)[C@H](N)O: 0.0

**C11H9ClN2O2 (±3 kJ/mol)**

O=[N+]([O-])c1ccc(-c2ccc(CCl)[nH]2)cc1: 241.6
N#CCCC(=O)O/N=C/c1ccc(Cl)cc1: 143.9
COC(=O)c1cc(-c2ccc(Cl)cc2)n[nH]1: 0.0

**C6H11NO3S (±0.9 kJ/mol)**

CS[C@@H]1CCC[C@@H]1O[N+](=O)[O-]: 11.1
CS[C@@H]1CCC[C@H]1O[N+](=O)[O-]: 0.0